**Computed tautomers (isolated molecules, 298.15 K, machine-learned potential, ±0.02 eV)**

tautomer A	tautomer B	ΔH (A to B) (eV)	ΔG (A to B) (eV)	B at equilibrium (%)
COC(=O)CC(Cl)C(=O)O	COC(=O)CC(Cl)=C(O)O	0.838	0.872	<1
COC(=O)CC(Cl)C(=O)O	COC(O)=CC(Cl)=C(O)O	1.827	1.867	<1
COC(=O)CC(Cl)C(=O)O	COC(O)=CC(Cl)C(=O)O	0.967	0.990	<1
N#CC[SiH2]CC(N)=O	N#CC[SiH2]C=C(N)O	0.809	0.834	<1
N#CC[SiH2]CC(N)=O	N#CC[SiH2]CC(=N)O	0.582	0.592	<1